## Enthalpies of isomers, computed (isolated molecules, 298.15 K)

### C14H19NO3S (±1.2 kJ/mol)

isomer: enthalpy above the lowest of these (kJ/mol)
C[C@]1(S)CC[C@H](OCc2ccccc2[N+](=O)[O-])CC1: 0.0
C[C@]1(S)CC[C@@H](OCc2ccccc2[N+](=O)[O-])CC1: 3.0

### C8H16O2 (±1.9 kJ/mol)

CO[C@@H](O)/C=C/C(C)(C)C: 0.0
C=CC[C@@H](CO)CCCO: 23.5

### C10H18O2 (±0.9 kJ/mol)

C1CC[C@@H]2CCOCO[C@H]2CC1: 0.0
C1CC[C@@H]2CCOCO[C@@H]2CC1: 4.4

### C15H18F3NO (±4 kJ/mol)

CCc1cc(C(F)(F)F)ccc1C(=O)N[C@@H]1C[C@H]1CC: 0.0
C#Cc1ccc(C)c(OC(F)(F)F)c1C(C)(C)N(C)C: 215.0

### C3H9ClSSi (±1.2 kJ/mol)

CS[SiH2]CCCl: 0.0
[SiH3]CSCCCl: 93.4
CSC[C@@H]([SiH3])Cl: 99.1

### C15H19NO (±1.1 kJ/mol)

C=C/C=C(\C(=O)C(C)(C)C)c1ccc(N)cc1: 0.0
C=C/C=C(/C(=O)C(C)(C)C)c1ccc(N)cc1: 3.8

### C10H16N2O2 (±1 kJ/mol)

CN(C)[C@@H]1CC[C@H](C(=O)O)[C@@H](C#N)C1: 0.0
CN(C)[C@@H]1CC[C@@H](C(=O)O)[C@H](C#N)C1: 1.7
CN(C)[C@@H]1CC[C@@H](C(=O)O)[C@@H](C#N)C1: 4.0
CN(C)[C@@H]1CC[C@H](C(=O)O)[C@H](C#N)C1: 7.3

### C12H21NO4 (±1.1 kJ/mol)

CN(C)[C@@]1(OC(=O)O)C[C@@H](CCO)[C@@H]2C[C@@H]2C1: 0.0
CN(C)[C@@]1(OC(=O)O)C[C@@H](CCO)[C@H]2C[C@H]2C1: 0.5
CN(C)[C@@]1(OC(=O)O)C[C@H](CCO)[C@H]2C[C@H]2C1: 5.5